Computed positions (Å), a relaxed molecule. Atoms in the order of the SMILES, hydrogens last

atom x y z
C1 1.586 2.837 -2.658
C2 0.698 2.169 -1.647
C3 -0.588 1.748 -1.984
C4 -1.401 1.110 -1.054
C5 -0.958 0.880 0.251
C6 -1.827 0.144 1.246
B7 -1.653 -1.350 0.780
P8 -0.631 -2.607 1.670
C9 0.805 -1.809 2.484
C10 0.120 -3.732 0.430
C11 0.332 1.298 0.585
C12 1.141 1.936 -0.346
H13 2.233 3.575 -2.184
H14 2.227 2.109 -3.157
H15 0.999 3.342 -3.424
H16 -0.961 1.923 -2.985
H17 -2.395 0.791 -1.339
H18 -1.474 0.339 2.258
H19 -2.858 0.488 1.165
H20 -2.279 -1.748 -0.158
H21 1.329 -2.539 3.098
H22 1.500 -1.385 1.761
H23 0.447 -1.016 3.139
H24 -0.668 -4.091 -0.227
H25 0.875 -3.226 -0.168
H26 0.572 -4.589 0.926
H27 0.698 1.137 1.591
H28 2.131 2.265 -0.055

Bonds of each atom but hydrogen, with their lengths:
C1: C2 1.502, H13 1.090, H14 1.091, H15 1.089
C2: C1 1.502, C3 1.394, C12 1.394
C3: C2 1.394, C4 1.390, H16 1.082
C4: C3 1.390, C5 1.397, H17 1.082
C5: C4 1.397, C6 1.512, C11 1.397
C6: C5 1.512, B7 1.575, H18 1.089, H19 1.090
B7: C6 1.575, P8 1.848, H20 1.196
P8: B7 1.848, C9 1.833, C10 1.835
C9: P8 1.833, H21 1.088, H22 1.089, H23 1.089
C10: P8 1.835, H24 1.087, H25 1.088, H26 1.088
C11: C5 1.397, C12 1.389, H27 1.083
C12: C2 1.394, C11 1.389, H28 1.083

Aromatic bonds: C2:C3, C2:C12, C3:C4, C4:C5, C5:C11, C11:C12

SMILES: Cc1ccc(CBP(C)C)cc1